Computed bond dissociation enthalpies (isolated molecules, 298.15 K, machine-learned potential, ±0.5 kcal/mol):

CC#CC1CC=CC(=O)C1:

| bond | radicals formed | bond dissociation enthalpy (kcal/mol) |
| --- | --- | --- |
| C-C | [CH3] (methyl radical) + [C]#CC1CC=CC(=O)C1 | 125.9 |
| C-C | [C]#CC + O=C1C=CC[CH]C1 | 122.6 |
| C-H | CC#CC1CC=[C]C(=O)C1 + [H] (hydrogen atom) | 113.1 |
| C-H | CC#CC1C[C]=CC(=O)C1 + [H] (hydrogen atom) | 108.4 |
| C-H | CC#CC1[CH]C(=O)C=CC1 + [H] (hydrogen atom) | 94.0 |
| C-H | [CH2]C#CC1CC=CC(=O)C1 + [H] (hydrogen atom) | 91.2 |
| C-H | CC#C[C]1CC=CC(=O)C1 + [H] (hydrogen atom) | 86.8 |
| C-H | CC#CC1[CH]C=CC(=O)C1 + [H] (hydrogen atom) | 84.1 |

CC(=O)C1CC=CC(=O)C1:

| bond | radicals formed | bond dissociation enthalpy (kcal/mol) |
| --- | --- | --- |
| C-H | CC(=O)C1CC=[C]C(=O)C1 + [H] (hydrogen atom) | 113.2 |
| C-H | CC(=O)C1C[C]=CC(=O)C1 + [H] (hydrogen atom) | 108.5 |
| C-H | [CH2]C(=O)C1CC=CC(=O)C1 + [H] (hydrogen atom) | 95.9 |
| C-H | CC(=O)C1[CH]C(=O)C=CC1 + [H] (hydrogen atom) | 92.7 |
| C-H | CC(=O)[C]1CC=CC(=O)C1 + [H] (hydrogen atom) | 88.4 |
| C-C | [CH3] (methyl radical) + O=[C]C1CC=CC(=O)C1 | 84.9 |
| C-H | CC(=O)C1[CH]C=CC(=O)C1 + [H] (hydrogen atom) | 83.5 |
| C-C | C[C]=O (acetyl radical) + O=C1C=CC[CH]C1 | 81.2 |